## Computed conformers (isolated molecules, atoms numbered as in the SMILES, hydrogens last, ±0.4 kJ/mol)

### OB(O)[C@H]1CS[C@H](/N=N/c2ccccn2)C[C@H]1O

conformer,shape,ΔE (kJ/mol)
1,H19-O1-B2-O3 -1°; O1-B2-O3-H20 170°; O1-B2-C4-C5 161°; S6-C7-N8-N9 -11°; N8-N9-C10-C11 -141°; B2 on C4 axial; N8 on C7 axial; O18 on C17 equatorial; hydrogen bond O18-H···O1 2.10 Å,0.00
2,H19-O1-B2-O3 -2°; O1-B2-O3-H20 177°; O1-B2-C4-C5 178°; S6-C7-N8-N9 -118°; N8-N9-C10-C11 -23°; B2 on C4 equatorial; N8 on C7 equatorial; O18 on C17 axial,9.92
3,H19-O1-B2-O3 2°; O1-B2-O3-H20 -2°; O1-B2-C4-C5 7°; S6-C7-N8-N9 132°; N8-N9-C10-C11 31°; B2 on C4 equatorial; N8 on C7 equatorial; O18 on C17 axial,16.90
4,H19-O1-B2-O3 -1°; O1-B2-O3-H20 3°; O1-B2-C4-C5 -124°; S6-C7-N8-N9 113°; N8-N9-C10-C11 26°; B2 on C4 axial; N8 on C7 axial; O18 on C17 equatorial,20.27
5,H19-O1-B2-O3 1°; O1-B2-O3-H20 -3°; O1-B2-C4-C5 -3°; S6-C7-N8-N9 -2°; N8-N9-C10-C11 149°; B2 on C4 equatorial; N8 on C7 equatorial; O18 on C17 axial,25.43

### OB(O)[C@H]1CS[C@@H](/N=N/c2ccccn2)C[C@H]1O

conformer,shape,ΔE (kJ/mol)
1,H19-O1-B2-O3 169°; O1-B2-O3-H20 -2°; O1-B2-C4-C5 -20°; S6-C7-N8-N9 -120°; N8-N9-C10-C11 -27°; B2 on C4 axial; N8 on C7 equatorial; O18 on C17 equatorial; hydrogen bond O18-H···O3 2.08 Å,0.00
2,H19-O1-B2-O3 -1°; O1-B2-O3-H20 169°; O1-B2-C4-C5 162°; S6-C7-N8-N9 -123°; N8-N9-C10-C11 18°; B2 on C4 axial; N8 on C7 equatorial; O18 on C17 equatorial; hydrogen bond O18-H···O1 2.08 Å,0.37
3,H19-O1-B2-O3 -2°; O1-B2-O3-H20 169°; O1-B2-C4-C5 162°; S6-C7-N8-N9 -121°; N8-N9-C10-C11 -152°; B2 on C4 axial; N8 on C7 equatorial; O18 on C17 equatorial; hydrogen bond O18-H···O1 2.08 Å,4.70
4,H19-O1-B2-O3 -5°; O1-B2-O3-H20 3°; O1-B2-C4-C5 169°; S6-C7-N8-N9 -107°; N8-N9-C10-C11 -31°,34.66
5,H19-O1-B2-O3 -6°; O1-B2-O3-H20 4°; O1-B2-C4-C5 170°; S6-C7-N8-N9 121°; N8-N9-C10-C11 29°,39.86

### OB(O)[C@H]1CS[C@@H](/N=N/c2ccccn2)C[C@@H]1O

conformer,shape,ΔE (kJ/mol)
1,H19-O1-B2-O3 -1°; O1-B2-O3-H20 179°; O1-B2-C4-C5 14°; S6-C7-N8-N9 119°; N8-N9-C10-C11 142°; hydrogen bond O3-H···O18 2.01 Å,0.00
2,H19-O1-B2-O3 0°; O1-B2-O3-H20 3°; O1-B2-C4-C5 -142°; S6-C7-N8-N9 -119°; N8-N9-C10-C11 25°; B2 on C4 axial; N8 on C7 equatorial; O18 on C17 axial,2.28

### CC(=O)c1cc(NCc2ccccc2)cc2ncsc12

conformer,shape,ΔE (kJ/mol)
1,C1-C2-C4-C5 2°; C5-C6-N7-C8 22°; C6-N7-C8-C9 -78°; N7-C8-C9-C10 -29°,0.00
2,C1-C2-C4-C5 0°; C5-C6-N7-C8 -165°; C6-N7-C8-C9 -80°; N7-C8-C9-C10 151°,2.64
3,C1-C2-C4-C5 0°; C5-C6-N7-C8 21°; C6-N7-C8-C9 171°; N7-C8-C9-C10 71°,5.15
4,C1-C2-C4-C5 2°; C5-C6-N7-C8 147°; C6-N7-C8-C9 -70°; N7-C8-C9-C10 91°,7.08

### C=C(C)/C=C\OCOC(F)(F)F

conformer,shape,ΔE (kJ/mol)
1,C1-C2-C4-C5 179°; C4-C5-O6-C7 165°; C5-O6-C7-O8 -69°; O6-C7-O8-C9 -79°; C7-O8-C9-F10 -56°,0.00
2,C1-C2-C4-C5 178°; C4-C5-O6-C7 168°; C5-O6-C7-O8 -74°; O6-C7-O8-C9 151°; C7-O8-C9-F10 177°,5.67
3,C1-C2-C4-C5 -8°; C4-C5-O6-C7 175°; C5-O6-C7-O8 -72°; O6-C7-O8-C9 -82°; C7-O8-C9-F10 -59°,6.31
4,C1-C2-C4-C5 -4°; C4-C5-O6-C7 175°; C5-O6-C7-O8 -70°; O6-C7-O8-C9 -80°; C7-O8-C9-F10 -58°,6.31
5,C1-C2-C4-C5 -12°; C4-C5-O6-C7 -163°; C5-O6-C7-O8 69°; O6-C7-O8-C9 72°; C7-O8-C9-F10 170°,6.55

### CS(=O)(=O)[C@H](N)C(=O)OCF

conformer,shape,ΔE (kJ/mol)
1,C1-S2-C5-N6 -166°; S2-C5-N6-H16 -68°; S2-C5-C7-O8 -74°; C5-C7-O9-C10 -176°; C7-O9-C10-F11 -83°,0.00
2,C1-S2-C5-N6 -172°; S2-C5-N6-H16 -66°; S2-C5-C7-O8 -78°; C5-C7-O9-C10 -176°; C7-O9-C10-F11 80°,2.09
3,C1-S2-C5-N6 -165°; S2-C5-N6-H16 -69°; S2-C5-C7-O8 -74°; C5-C7-O9-C10 -175°; C7-O9-C10-F11 -178°,5.59
4,C1-S2-C5-N6 -62°; S2-C5-N6-H16 -72°; S2-C5-C7-O8 98°; C5-C7-O9-C10 178°; C7-O9-C10-F11 85°,6.52
5,C1-S2-C5-N6 59°; S2-C5-N6-H16 -76°; S2-C5-C7-O8 81°; C5-C7-O9-C10 176°; C7-O9-C10-F11 176°,8.24